Electron affinities of radicals, calculated (isolated molecules, 298.15 K, ±0.02 eV):

radical: anion, electron affinity (eV)
- CC(O)COS([O])(=O)=O: CC(O)COS(=O)(=O)[O-], 5.123
- [O]CCC1CCCC2NCNCC12: [O-]CCC1CCCC2NCNCC12, 2.060
- OCCC1CCCC2[N]CNCC12: OCCC1CCCC2[N-]CNCC12, 1.176
- OCCC1CCCC2NC[N]CC12: OCCC1CCCC2NC[N-]CC12, 1.385